**Geometry, computed (gas phase, Å, at the energy minimum)**

25
C11H12OS
H 1.52 2.77 -1.56
C -0.46 2.04 -1.17
C -3.55 -2.05 -0.77
H 0.23 3.98 -1.68
C -1.20 -0.22 -0.51
H 0.80 3.41 -0.09
C 3.51 -0.24 1.68
O -1.49 2.21 -1.79
H -3.26 -1.85 -1.80
H 0.31 -2.58 1.39
C 0.17 -1.64 0.87
S -2.19 -2.74 0.17
H -3.93 -1.15 -0.30
C 1.17 -0.68 0.93
H 1.72 1.31 0.31
C -1.02 -1.43 0.16
H 3.62 0.65 1.09
H 4.37 -0.55 2.27
H 2.36 -1.87 2.28
C -0.21 0.76 -0.45
C 0.59 3.12 -1.12
H -2.09 -0.00 -1.07
H -4.33 -2.81 -0.76
C 0.97 0.54 0.26
C 2.39 -0.97 1.68

Structure: C=Cc1cc(SC)cc(C(C)=O)c1